# Computed conformers of CC(C)C[C@@H](CO)[S@@](C)=O (isolated molecules, atoms numbered as in the SMILES, hydrogens last, from a machine-learned potential, ±0.1 kcal/mol)

conformer,shape,energy above the lowest (kcal/mol)
1,C1-C2-C4-C5 179°; C2-C4-C5-C6 66°; C4-C5-C6-O7 -166°; C5-C6-O7-H23 -59°; C4-C5-S8-C9 85°; hydrogen bond O7-H···O10 1.92 Å,0.00
2,C1-C2-C4-C5 61°; C2-C4-C5-C6 143°; C4-C5-C6-O7 50°; C5-C6-O7-H23 62°; C4-C5-S8-C9 159°; hydrogen bond O7-H···O10 1.93 Å,1.53
3,C1-C2-C4-C5 59°; C2-C4-C5-C6 149°; C4-C5-C6-O7 175°; C5-C6-O7-H23 -76°; C4-C5-S8-C9 144°; hydrogen bond O7-H···O10 2.01 Å,1.63
4,C1-C2-C4-C5 172°; C2-C4-C5-C6 -39°; C4-C5-C6-O7 -161°; C5-C6-O7-H23 -59°; C4-C5-S8-C9 82°; hydrogen bond O7-H···O10 1.93 Å,1.95
5,C1-C2-C4-C5 -66°; C2-C4-C5-C6 -54°; C4-C5-C6-O7 65°; C5-C6-O7-H23 62°; C4-C5-S8-C9 144°; hydrogen bond O7-H···O10 1.90 Å,3.26